## Tautomeric equilibria (calculated, gas phase, 298.15 K, ±0.5 kcal/mol)

tautomer A: tautomer B; ΔH (A to B) (kcal/mol); ΔG (A to B) (kcal/mol); B at equilibrium (%)
- C#Cc1cnc(SC)[nH]1: C#Cc1c[nH]c(SC)n1; 0.8; 0.7; 24
- C#Cc1ncc(-c2ccccc2)[nH]1: C#Cc1nc(-c2ccccc2)c[nH]1; -0.9; -0.9; 81